# Vibrations (calculated, gas phase, harmonic)

## OCCCCCCBr, C6H13BrO

Vibrational wavenumbers, cm⁻¹: 35, 53, 86, 188, 208, 232, 249, 299, 373, 393, 472, 543, 597, 719, 785, 836, 870, 914, 932, 1006, 1016, 1083, 1089, 1110, 1120, 1156, 1181, 1218, 1258, 1292, 1318, 1328, 1357, 1387, 1391, 1404, 1412, 1425, 1480, 1483, 1493, 1497, 1509, 1520, 3019, 3022, 3026, 3031, 3041, 3066, 3080, 3082, 3092, 3101, 3111, 3174, 3802
Zero-point energy: 490.2 kJ/mol
Entropy at 298.15 K (vibrations below 60 cm^-1 counted as 60): 416.4 J/(mol K)
Rotational constants (GHz): 1.868, 0.791, 0.601

## C#CBCC(C)=O, C5H7BO

Vibrational wavenumbers, cm⁻¹: 38, 91, 106, 124, 228, 242, 359, 456, 506, 609, 633, 651, 739, 748, 852, 892, 959, 979, 1045, 1128, 1204, 1242, 1280, 1394, 1420, 1473, 1489, 1771, 2105, 2642, 3003, 3043, 3090, 3115, 3165, 3447
Zero-point energy: 276.7 kJ/mol
Entropy at 298.15 K (vibrations below 60 cm^-1 counted as 60): 378.9 J/(mol K)
Rotational constants (GHz): 3.922, 1.833, 1.579

## C[C@H](NC[C@H]1CCc2sccc21)c1nn[nH]n1, C11H15N5S

Vibrational wavenumbers, cm⁻¹: 15, 23, 47, 59, 96, 125, 146, 185, 213, 235, 246, 285, 299, 361, 388, 458, 479, 496, 531, 534, 588, 595, 639, 676, 717, 731, 735, 776, 788, 791, 837, 852, 879, 892, 907, 948, 972, 1013, 1025, 1042, 1055, 1072, 1082, 1102, 1113, 1138, 1159, 1169, 1180, 1184, 1196, 1216, 1246, 1258, 1274, 1281, 1313, 1334, 1344, 1344, 1358, 1395, 1401, 1408, 1427, 1476, 1479, 1482, 1489, 1494, 1499, 1502, 1520, 1535, 1582, 2978, 3036, 3036, 3052, 3061, 3070, 3092, 3095, 3113, 3119, 3136, 3212, 3250, 3531, 3659
Zero-point energy: 688.9 kJ/mol
Entropy at 298.15 K (vibrations below 60 cm^-1 counted as 60): 520.0 J/(mol K)
Rotational constants (GHz): 0.750, 0.295, 0.261

## C[C@H](NC[C@@H]1CCc2sccc21)c1nn[nH]n1, C11H15N5S

Vibrational wavenumbers, cm⁻¹: 17, 26, 37, 56, 82, 138, 149, 183, 201, 214, 247, 257, 292, 351, 387, 445, 477, 498, 540, 554, 585, 595, 642, 687, 713, 732, 734, 785, 796, 800, 834, 854, 890, 904, 938, 951, 971, 1011, 1028, 1038, 1061, 1072, 1092, 1103, 1119, 1136, 1157, 1176, 1185, 1188, 1196, 1220, 1239, 1249, 1265, 1295, 1320, 1331, 1338, 1345, 1359, 1386, 1405, 1412, 1425, 1474, 1481, 1482, 1491, 1502, 1503, 1508, 1516, 1544, 1583, 2951, 3042, 3044, 3048, 3051, 3062, 3063, 3092, 3115, 3124, 3140, 3213, 3249, 3485, 3662
Zero-point energy: 688.7 kJ/mol
Entropy at 298.15 K (vibrations below 60 cm^-1 counted as 60): 523.3 J/(mol K)
Rotational constants (GHz): 0.740, 0.264, 0.235

## C=C[C@H]1S[C@H](N(N)CC)N[C@@H](C#N)[C@H]1[C@H](C)c1ccccc1C, C18H26N4S

Vibrational wavenumbers, cm⁻¹: 28, 38, 50, 65, 70, 76, 82, 98, 117, 124, 158, 169, 189, 198, 207, 220, 230, 248, 256, 265, 272, 288, 293, 315, 334, 364, 375, 390, 403, 433, 448, 460, 487, 504, 520, 542, 568, 574, 607, 641, 658, 725, 740, 743, 772, 781, 784, 787, 814, 835, 840, 880, 892, 934, 942, 949, 953, 960, 961, 998, 1009, 1011, 1020, 1032, 1049, 1060, 1074, 1080, 1090, 1093, 1119, 1126, 1156, 1162, 1177, 1188, 1195, 1210, 1221, 1233, 1260, 1273, 1280, 1284, 1310, 1315, 1317, 1320, 1337, 1348, 1358, 1362, 1377, 1385, 1386, 1407, 1414, 1419, 1420, 1460, 1478, 1486, 1495, 1498, 1502, 1507, 1510, 1510, 1511, 1532, 1626, 1653, 1664, 1681, 2289, 3012, 3016, 3031, 3036, 3037, 3056, 3068, 3076, 3087, 3100, 3101, 3110, 3118, 3121, 3124, 3125, 3134, 3168, 3172, 3182, 3189, 3204, 3232, 3425, 3530, 3559
Zero-point energy: 1100.2 kJ/mol
Entropy at 298.15 K (vibrations below 60 cm^-1 counted as 60): 674.5 J/(mol K)
Rotational constants (GHz): 0.375, 0.176, 0.154

## C=C[C@H]1S[C@H](N(N)CC)N[C@@H](C#N)[C@@H]1[C@@H](C)c1ccccc1C, C18H26N4S

Vibrational wavenumbers, cm⁻¹: 12, 26, 42, 55, 60, 63, 78, 94, 100, 114, 131, 172, 178, 191, 205, 233, 248, 255, 256, 258, 286, 291, 312, 326, 337, 342, 353, 380, 409, 443, 462, 472, 498, 518, 533, 551, 562, 583, 595, 628, 648, 697, 701, 741, 750, 774, 788, 816, 839, 861, 868, 884, 898, 912, 940, 944, 962, 969, 989, 1000, 1008, 1009, 1018, 1040, 1046, 1059, 1079, 1087, 1096, 1102, 1110, 1134, 1151, 1159, 1180, 1196, 1206, 1220, 1226, 1231, 1249, 1259, 1278, 1294, 1307, 1319, 1320, 1328, 1337, 1349, 1358, 1372, 1385, 1391, 1395, 1405, 1416, 1420, 1421, 1459, 1460, 1478, 1485, 1498, 1504, 1505, 1506, 1507, 1512, 1529, 1625, 1653, 1681, 1687, 2275, 3015, 3037, 3039, 3040, 3053, 3053, 3074, 3087, 3098, 3100, 3104, 3112, 3118, 3124, 3126, 3130, 3141, 3148, 3173, 3179, 3193, 3207, 3239, 3381, 3520, 3554
Zero-point energy: 1100.5 kJ/mol
Entropy at 298.15 K (vibrations below 60 cm^-1 counted as 60): 681.3 J/(mol K)
Rotational constants (GHz): 0.446, 0.152, 0.137